## Computed conformers (isolated molecules, atoms numbered as in the SMILES, hydrogens last, machine-learned potential, ±0.1 kcal/mol)

### COCNC(=O)OC

| conformer | shape | ΔE (kcal/mol) |
| --- | --- | --- |
| 1 | C1-O2-C3-N4 69°; O2-C3-N4-C5 -97°; C3-N4-C5-O6 -9°; N4-C5-O7-C8 179° | 0.00 |
| 2 | C1-O2-C3-N4 67°; O2-C3-N4-C5 73°; C3-N4-C5-O6 -166°; N4-C5-O7-C8 179° | 2.48 |
| 3 | C1-O2-C3-N4 178°; O2-C3-N4-C5 -76°; C3-N4-C5-O6 162°; N4-C5-O7-C8 -179° | 2.79 |
| 4 | C1-O2-C3-N4 -180°; O2-C3-N4-C5 180°; C3-N4-C5-O6 -2°; N4-C5-O7-C8 180° | 4.41 |

### COCNC(=O)OCBr

| conformer | shape | ΔE (kcal/mol) |
| --- | --- | --- |
| 1 | C1-O2-C3-N4 -70°; O2-C3-N4-C5 97°; C3-N4-C5-O6 10°; N4-C5-O7-C8 172°; C5-O7-C8-Br9 -84° | 0.00 |
| 2 | C1-O2-C3-N4 70°; O2-C3-N4-C5 -100°; C3-N4-C5-O6 -7°; N4-C5-O7-C8 171°; C5-O7-C8-Br9 -87° | 0.36 |
| 3 | C1-O2-C3-N4 -66°; O2-C3-N4-C5 -72°; C3-N4-C5-O6 168°; N4-C5-O7-C8 175°; C5-O7-C8-Br9 -85° | 3.13 |
| 4 | C1-O2-C3-N4 70°; O2-C3-N4-C5 -97°; C3-N4-C5-O6 171°; N4-C5-O7-C8 -179°; C5-O7-C8-Br9 -176° | 4.01 |

### COCNC(=O)OCC#N

| conformer | shape | ΔE (kcal/mol) |
| --- | --- | --- |
| 1 | C1-O2-C3-N4 70°; O2-C3-N4-C5 -97°; C3-N4-C5-O6 -10°; N4-C5-O7-C8 -177°; C5-O7-C8-C9 78° | 0.00 |
| 2 | C1-O2-C3-N4 -70°; O2-C3-N4-C5 100°; C3-N4-C5-O6 7°; N4-C5-O7-C8 -179°; C5-O7-C8-C9 -176° | 0.49 |
| 3 | C1-O2-C3-N4 176°; O2-C3-N4-C5 -84°; C3-N4-C5-O6 -16°; N4-C5-O7-C8 178°; C5-O7-C8-C9 176° | 1.89 |
| 4 | C1-O2-C3-N4 177°; O2-C3-N4-C5 -76°; C3-N4-C5-O6 164°; N4-C5-O7-C8 -179°; C5-O7-C8-C9 180° | 2.86 |
| 5 | C1-O2-C3-N4 -178°; O2-C3-N4-C5 77°; C3-N4-C5-O6 -166°; N4-C5-O7-C8 177°; C5-O7-C8-C9 -80° | 3.06 |